Electron affinities of radicals, calculated (isolated molecules, 298.15 K, ±0.02 eV):

radical	anion	electron affinity (eV)
C#CCN(C)C(=O)[CH]F	C#CCN(C)C(=O)[CH-]F	1.678
[C]#CCN(C)C(=O)CF	[C-]#CCN(C)C(=O)CF	3.489